Distorted molecules: computed forces (eV/Å, ±0.009) and positions (Å); atoms in the order of the SMILES, hydrogens last

## CC(=O)C/C=C/C=C/C=C/CC(C)=O

Energy above the relaxed shape: 1.578 eV

30
forces, positions
C -4.975 -2.201 2.682 -3.975 2.615 4.098
C 2.212 1.124 -2.047 -2.700 2.495 3.486
O -0.023 -1.058 0.385 -2.189 3.504 2.997
C 2.019 1.201 0.049 -2.033 1.137 3.462
C -3.387 -2.175 -0.494 -0.769 1.050 2.538
C 0.024 1.681 2.879 -0.750 0.083 1.548
C 2.732 0.015 -1.723 0.379 0.008 0.722
C -2.352 -3.116 -0.470 0.544 -0.941 -0.228
C 0.308 3.587 2.982 1.639 -1.178 -1.169
C 0.113 0.930 -0.966 1.775 -2.182 -2.009
C 1.669 -0.481 0.441 2.865 -2.193 -3.015
C 1.061 -0.301 2.763 2.356 -1.935 -4.453
C 1.233 1.288 1.618 2.204 -0.529 -4.833
O -0.672 -0.989 -1.721 2.146 -2.891 -5.126
H 1.840 0.967 0.046 -4.866 2.028 3.616
H 0.806 1.078 -1.441 -4.094 2.082 5.131
H 0.188 0.215 0.014 -4.319 3.634 4.195
H 0.034 -0.406 -0.205 -1.743 1.041 4.522
H -0.189 -0.737 -0.255 -2.794 0.415 3.255
H 0.632 0.736 0.142 -0.018 1.786 2.603
H -0.104 0.206 -0.320 -1.487 -0.712 1.555
H -1.329 -0.632 -0.095 1.246 0.728 0.862
H 1.566 1.880 0.103 -0.302 -1.779 -0.286
H -0.257 -1.609 -1.023 2.358 -0.304 -0.977
H -0.352 -0.896 -0.078 0.928 -2.813 -2.125
H -0.432 0.392 -0.634 3.375 -3.179 -2.945
H -0.870 -0.186 -0.274 3.673 -1.477 -2.717
H 0.059 -0.335 -0.216 3.196 -0.072 -4.931
H -1.242 0.348 -1.961 1.703 -0.441 -5.725
H -0.313 -0.526 -0.186 1.781 0.102 -4.038

## C#C[C@H]1C=C([C@H]2CO2)C1

Energy above the relaxed shape: 0.219 eV

17
forces, positions
C 2.488 3.048 0.012 1.309 3.195 1.203
C -2.651 -3.159 -0.071 0.582 2.271 1.191
C 0.692 1.466 0.359 -0.376 1.133 1.160
C 0.279 -0.171 0.020 -1.100 0.897 -0.144
C -1.433 -0.642 -1.558 -0.524 -0.309 -0.278
C 0.662 0.183 -0.670 -0.714 -1.379 -1.280
C -0.793 -0.165 0.198 0.418 -2.312 -1.577
O 0.618 -0.617 0.002 -0.751 -2.691 -0.788
C 0.757 0.743 0.354 0.256 -0.282 0.971
H -0.389 -0.484 0.011 1.985 4.033 1.207
H -0.059 -0.175 0.234 -1.042 1.234 2.011
H 0.234 -0.193 0.084 -1.815 1.495 -0.704
H 0.230 0.155 0.171 -1.444 -1.196 -2.072
H -0.146 -0.003 -0.175 1.318 -2.214 -0.973
H -0.288 0.544 0.674 0.533 -2.840 -2.543
H -0.093 -0.052 0.178 1.338 -0.248 0.824
H -0.106 -0.480 0.179 -0.007 -0.968 1.755